Computed conformers (gas phase, atoms numbered as in the SMILES, hydrogens last, ±0.1 kcal/mol)

ON[C@H]1CCC[C@H]2NCC[C@@H]21:

{"conformer": "1", "shape": "H12-O1-N2-C3 -125°; O1-N2-C3-C4 73°; N2 on C3 equatorial; N8 on C7 equatorial; C10 on C11 equatorial", "relative_energy_kcal_per_mol": 0.00}
{"conformer": "2", "shape": "H12-O1-N2-C3 125°; O1-N2-C3-C4 161°; N2 on C3 equatorial; N8 on C7 equatorial; C10 on C11 equatorial", "relative_energy_kcal_per_mol": 0.54}
{"conformer": "3", "shape": "H12-O1-N2-C3 125°; O1-N2-C3-C4 55°; N2 on C3 equatorial; N8 on C7 equatorial; C10 on C11 equatorial", "relative_energy_kcal_per_mol": 0.58}
{"conformer": "4", "shape": "H12-O1-N2-C3 125°; O1-N2-C3-C4 -73°; N2 on C3 equatorial; N8 on C7 equatorial; C10 on C11 equatorial", "relative_energy_kcal_per_mol": 0.62}
{"conformer": "5", "shape": "H12-O1-N2-C3 -52°; O1-N2-C3-C4 167°; N2 on C3 equatorial; N8 on C7 equatorial; C10 on C11 equatorial", "relative_energy_kcal_per_mol": 3.77}

ON[C@H]1CCC[C@@H]2NCC[C@H]12:

{"conformer": "1", "shape": "H12-O1-N2-C3 -126°; O1-N2-C3-C4 73°; N2 on C3 axial; N8 on C7 equatorial; C10 on C11 axial", "relative_energy_kcal_per_mol": 0.00}
{"conformer": "2", "shape": "H12-O1-N2-C3 -123°; O1-N2-C3-C4 180°; N2 on C3 axial; N8 on C7 equatorial; C10 on C11 axial", "relative_energy_kcal_per_mol": 1.04}
{"conformer": "3", "shape": "H12-O1-N2-C3 -124°; O1-N2-C3-C4 -57°", "relative_energy_kcal_per_mol": 1.97}
{"conformer": "4", "shape": "H12-O1-N2-C3 -123°; O1-N2-C3-C4 74°", "relative_energy_kcal_per_mol": 2.12}
{"conformer": "5", "shape": "H12-O1-N2-C3 -128°; O1-N2-C3-C4 -62°; N2 on C3 axial; N8 on C7 equatorial; C10 on C11 axial", "relative_energy_kcal_per_mol": 2.48}

CS[C@H]1CSCNC[C@@H](N)C1:

{"conformer": "1", "shape": "C1-S2-C3-C4 172°; C8-C9-N10-H24 62°", "relative_energy_kcal_per_mol": 0.00}
{"conformer": "2", "shape": "C1-S2-C3-C4 -64°; C8-C9-N10-H24 174°", "relative_energy_kcal_per_mol": 0.24}
{"conformer": "3", "shape": "C1-S2-C3-C4 169°; C8-C9-N10-H24 173°", "relative_energy_kcal_per_mol": 0.31}
{"conformer": "4", "shape": "C1-S2-C3-C4 68°; C8-C9-N10-H24 -61°", "relative_energy_kcal_per_mol": 1.50}
{"conformer": "5", "shape": "C1-S2-C3-C4 -60°; C8-C9-N10-H24 179°", "relative_energy_kcal_per_mol": 1.78}

C#C[C@]12CC[C@H](CCc3cncc4[nH]cnc34)C[C@H]1SOC2:

{"conformer": "1", "shape": "C5-C6-C7-C8 174°; C6-C7-C8-C9 -56°; C7-C8-C9-C10 -77°; C2 on C3 axial; C22 on C3 equatorial; C7 on C6 equatorial; S20 on C19 axial", "relative_energy_kcal_per_mol": 0.00}
{"conformer": "2", "shape": "C5-C6-C7-C8 63°; C6-C7-C8-C9 52°; C7-C8-C9-C10 -119°; C2 on C3 axial; C22 on C3 equatorial; C7 on C6 equatorial; S20 on C19 axial", "relative_energy_kcal_per_mol": 2.11}
{"conformer": "3", "shape": "C5-C6-C7-C8 63°; C6-C7-C8-C9 55°; C7-C8-C9-C10 -115°; C2 on C3 axial; C22 on C3 equatorial; C7 on C6 equatorial; S20 on C19 axial", "relative_energy_kcal_per_mol": 2.13}
{"conformer": "4", "shape": "C5-C6-C7-C8 70°; C6-C7-C8-C9 180°; C7-C8-C9-C10 -105°; C2 on C3 axial; C22 on C3 equatorial; C7 on C6 equatorial; S20 on C19 axial", "relative_energy_kcal_per_mol": 2.89}